# Bonds broken and formed, calculated (isolated molecules, 298.15 K, bond dissociation enthalpies in kJ/mol, ±2 kJ/mol)

S=CCc1ccncc1 + hydrogen sulfide (S) → SCc1ccncc1 + C=S; broken C-C in S=CCc1ccncc1 305.4, S-H in hydrogen sulfide (S) 380.5; formed C-S in SCc1ccncc1 262.7, C-H in C=S 384.8; ΔH 685.9 - 647.5 = 38.4 kJ/mol